Deprotonation enthalpies (computed, gas phase, 298.15 K, machine-learned potential, ±2 kJ/mol):

CS(=O)(=O)C=CCC(=O)O

ion formed: atom | deprotonation enthalpy (kJ/mol)
CS(=O)(=O)C=C[CH-]C(=O)O: C | 1383.0
CS(=O)(=O)C=CCC(=O)[O-]: O | 1383.3
[CH2-]S(=O)(=O)C=CCC(=O)O: C | 1462.8

CS(=O)(=O)C=CCC1CC1

[CH2-]S(=O)(=O)C=CCC1CC1: C | 1531.9

CS(=O)(=O)C=CCC=O

CS(=O)(=O)C=C[CH-]C=O: C | 1375.7
[CH2-]S(=O)(=O)C=CCC=O: C | 1508.5

CS(=O)(=O)C=CCCN

[CH2-]S(=O)(=O)C=CCCN: C | 1515.8
CS(=O)(=O)C=CCC[NH-]: N | 1589.7

CS(=O)(=O)C=CCF

[CH2-]S(=O)(=O)C=CCF: C | 1510.2

CS(=O)(=O)C=CCN

[CH2-]S(=O)(=O)C=CCN: C | 1530.7